Geometry, computed (gas phase, Å, at the energy minimum):

21
C9H9NO2
O -2.298 0.128 -0.392
H -3.844 1.392 -0.953
C -2.928 1.341 -0.395
H -0.905 -1.806 0.688
C 2.746 -1.026 0.189
H 2.613 -1.777 0.970
H 2.186 -1.388 -1.937
C -1.080 1.539 0.842
H -0.279 1.930 1.446
C -2.232 2.234 0.344
H -2.501 3.260 0.518
H -1.220 -1.076 -1.743
C -1.169 0.272 0.373
C 1.776 -1.215 -0.952
C 0.449 -1.176 -0.822
C 2.638 0.292 0.825
H 3.766 -1.136 -0.174
H 0.398 -0.784 1.288
N 2.507 1.319 1.340
C -0.294 -0.928 0.463
O -0.329 -1.395 -1.919

Structure: N#CC/C=C(/O)Cc1ccco1

44
C15H23N3O2Si
H 3.499 -2.949 3.010
H 1.680 -1.236 2.896
H -1.061 2.435 2.176
H 1.959 1.544 0.433
C 1.452 0.701 0.909
C -0.117 2.416 -2.908
Si -0.712 1.931 -0.228
H -0.037 3.948 -1.503
H -1.264 -0.364 -2.278
C -0.654 2.977 1.320
H -3.011 -3.651 -0.624
H -4.094 -2.321 -0.153
C 0.208 0.282 0.067
N 3.485 -0.402 0.193
H -3.823 -3.681 0.960
O -1.123 -2.045 -1.077
H 1.373 -1.190 -1.000
H 0.355 3.298 1.577
H -1.116 -0.237 1.737
H -2.463 -0.716 -0.310
C 2.494 -0.363 1.094
C -2.494 1.853 -0.777
H -2.637 1.313 -1.711
C 0.645 -0.411 -1.236
H -3.131 1.403 -0.014
C -0.635 -0.718 0.879
H 1.143 0.281 -1.918
C 2.460 -1.270 2.150
C 3.472 -2.214 2.215
H -1.265 3.870 1.179
H -0.172 -1.640 -2.809
H -2.845 2.876 -0.931
C -3.361 -3.046 0.211
H 5.205 -1.372 -0.373
H 1.308 2.814 -1.439
N 4.460 -2.270 1.319
H 0.004 -1.516 1.266
O -2.281 -2.384 0.849
C -0.518 -1.089 -1.938
C 4.407 -1.350 0.357
H 1.110 1.030 1.892
C -1.695 -1.417 0.049
C 0.229 2.892 -1.580
N -0.439 1.988 -3.935

Structure: CO[C@H]1C[C@](Cc2ccncn2)([Si](C)(C)CC#N)CCO1

44
C15H23N3O2Si
C 0.542 0.046 -2.077
H 1.353 -2.053 1.366
C 3.685 -0.524 0.982
C -4.510 -1.382 0.414
H -0.683 -3.089 0.358
H -1.551 -0.277 -2.511
Si 1.385 1.057 1.017
H -4.494 -2.122 1.211
H -1.386 0.850 -0.277
C 0.840 2.682 0.279
H 0.763 2.655 -0.807
C 1.361 1.208 2.877
C 1.548 1.577 -3.433
N 4.021 -1.555 1.388
H -5.440 -0.825 0.444
H 1.674 -1.297 -0.909
H 1.894 0.386 3.356
C 0.646 -0.931 -0.942
O -3.464 -0.437 0.573
C -1.188 0.126 0.513
C -0.650 0.261 -2.766
N 1.652 0.713 -2.423
C 3.184 0.748 0.492
O -2.004 -1.940 1.454
C -2.206 -0.992 0.427
C -0.640 1.188 -3.795
H 3.238 0.764 -0.598
H 2.453 2.104 -3.706
H 1.844 2.140 3.175
H -0.683 -3.314 2.108
H -2.145 -1.527 -0.539
C 0.388 -1.553 1.471
H -1.536 1.400 -4.363
H -1.379 0.628 1.466
H 1.552 3.466 0.545
N 0.460 1.862 -4.144
H 3.809 1.553 0.883
H 0.333 -1.166 2.490
H -4.423 -1.891 -0.551
H 0.343 1.224 3.268
H -0.131 2.974 0.681
C 0.267 -0.386 0.463
C -0.735 -2.565 1.321
H 0.012 -1.787 -1.181

Structure: CO[C@H]1C[C@@](Cc2ccncn2)([Si](C)(C)CC#N)CCO1

13
C5H6BrF
H 0.077 -1.407 -0.429
H -2.053 0.705 -0.994
H -2.158 -1.023 -1.410
C 0.488 0.590 0.160
H 3.103 -0.514 2.557
F -0.782 0.053 -2.404
H 0.935 0.953 -0.762
C 2.355 -0.195 1.875
C -0.502 -0.531 -0.131
C 1.514 0.183 1.100
H -1.046 -0.783 0.779
Br -0.451 2.159 0.885
C -1.480 -0.191 -1.226

Structure: C#C[C@H](Br)CCF

20
C6H7F3O4
H 1.102 1.076 -1.125
O -0.865 1.902 -2.382
O 0.165 -1.170 -0.021
C 0.790 0.311 -1.833
F -0.040 1.553 2.765
H 1.963 -1.306 -1.035
C 0.922 -1.073 -1.242
H -1.768 1.990 -2.713
O -1.421 -0.257 -2.604
H 1.443 0.398 -2.703
C -0.151 -0.751 2.265
C -0.877 0.555 2.483
C -0.615 0.583 -2.302
O 1.875 -0.211 1.090
H 0.482 -1.818 -1.897
H 0.443 -0.949 3.152
H -0.899 -1.525 2.126
C 0.765 -0.671 1.066
F -1.581 0.916 1.405
F -1.733 0.446 3.504

Structure: O=C(O)CCOC(=O)CC(F)(F)F

23
C10H10BrFO
C -1.512 -0.292 0.487
H -2.371 -1.888 -0.663
C -1.616 -1.119 -0.797
H -1.435 -1.012 1.303
F 2.951 3.119 0.664
H -0.463 -2.227 -2.243
H -1.247 2.206 -0.609
C -0.334 0.643 0.545
H -2.445 0.254 0.617
H 2.832 0.812 1.813
O -0.266 -3.135 0.676
C 0.821 0.265 1.230
C 1.938 1.093 1.278
C 0.750 2.729 -0.052
H 0.846 -0.687 1.745
H 0.441 -0.962 -1.448
Br -2.327 -0.025 -2.266
C -0.317 -1.732 -1.279
H 1.230 -3.179 -0.661
C 0.259 -2.759 -0.343
H 0.743 3.694 -0.537
C -0.357 1.888 -0.085
C 1.879 2.311 0.626

Structure: O=CC[C@H](Br)Cc1ccc(F)cc1